Computed deprotonation enthalpies (isolated molecules, 298.15 K, ±0.03 eV):

**C#Cc1ccc2cccc(NC(C)=O)c2c1**

{"ion_formed": "C#Cc1ccc2cccc([N-]C(C)=O)c2c1", "atom": "N", "deprotonation_enthalpy_ev": 14.758}
{"ion_formed": "C#Cc1ccc2cccc(NC([CH2-])=O)c2c1", "atom": "C", "deprotonation_enthalpy_ev": 15.727}
{"ion_formed": "[C-]#Cc1ccc2cccc(NC(C)=O)c2c1", "atom": "C", "deprotonation_enthalpy_ev": 15.785}

**C#Cc1ccc2cccc(OC)c2c1**

{"ion_formed": "[C-]#Cc1ccc2cccc(OC)c2c1", "atom": "C", "deprotonation_enthalpy_ev": 16.063}

**C#Cc1ccc2cccc(S(C)(=O)=O)c2c1**

{"ion_formed": "C#Cc1ccc2cccc(S([CH2-])(=O)=O)c2c1", "atom": "C", "deprotonation_enthalpy_ev": 15.584}
{"ion_formed": "[C-]#Cc1ccc2cccc(S(C)(=O)=O)c2c1", "atom": "C", "deprotonation_enthalpy_ev": 15.724}

**C#Cc1ccc2cccc(S)c2c1**

{"ion_formed": "C#Cc1ccc2cccc([S-])c2c1", "atom": "S", "deprotonation_enthalpy_ev": 14.396}
{"ion_formed": "[C-]#Cc1ccc2cccc(S)c2c1", "atom": "C", "deprotonation_enthalpy_ev": 15.882}